# Bond strengths of CC(=O)C1CCC1S (computed, gas phase, 298.15 K, ±1.9 kJ/mol)

{"bond": "C-C", "radicals_formed": "methyl radical ([CH3]) + O=[C]C1CCC1S", "bond_dissociation_enthalpy_kj_per_mol": 357}
{"bond": "C-C", "radicals_formed": "acetyl radical (C[C]=O) + SC1[CH]CC1", "bond_dissociation_enthalpy_kj_per_mol": 355}
{"bond": "C-S", "radicals_formed": "CC(=O)C1[CH]CC1 + sulfanyl radical ([SH])", "bond_dissociation_enthalpy_kj_per_mol": 321}
{"bond": "C-H", "radicals_formed": "[CH2]C(=O)C1CCC1S + hydrogen atom ([H])", "bond_dissociation_enthalpy_kj_per_mol": 403}
{"bond": "C-H", "radicals_formed": "CC(=O)[C]1CCC1S + hydrogen atom ([H])", "bond_dissociation_enthalpy_kj_per_mol": 383}
{"bond": "C-H", "radicals_formed": "CC(=O)C1[CH]CC1S + hydrogen atom ([H])", "bond_dissociation_enthalpy_kj_per_mol": 427}
{"bond": "C-H", "radicals_formed": "CC(=O)C1C[CH]C1S + hydrogen atom ([H])", "bond_dissociation_enthalpy_kj_per_mol": 419}
{"bond": "C-H", "radicals_formed": "CC(=O)C1CC[C]1S + hydrogen atom ([H])", "bond_dissociation_enthalpy_kj_per_mol": 396}
{"bond": "S-H", "radicals_formed": "CC(=O)C1CCC1[S] + hydrogen atom ([H])", "bond_dissociation_enthalpy_kj_per_mol": 364}